Heats of reaction, computed (gas phase, 298.15 K, ±0.03 eV):

reaction: type; reaction enthalpy (eV)
O=[N+]([O-])C1CCCC(Br)O1 + chlorine (ClCl) ⇌ O=[N+]([O-])C1CCCC(Cl)(Br)O1 + hydrogen chloride (Cl): chlorination of a saturated carbon; -1.125
O=[N+]([O-])C1CCCC(Br)O1 + ammonia (N) ⇌ NC1CCCC([N+](=O)[O-])O1 + hydrogen bromide (Br): exchange of bromine for amino; -0.158
O=[N+]([O-])C1CCCC(Br)O1 ⇌ O=[N+]([O-])C1CCC=CO1 + hydrogen bromide (Br): loss of hydrogen bromide; 0.592
O=[N+]([O-])C1CCCC(Br)O1 + hydrogen chloride (Cl) ⇌ O=[N+]([O-])C1CCCC(Cl)O1 + hydrogen bromide (Br): exchange of bromine for chlorine; 0.067
O=[N+]([O-])C1CCCC(Br)O1 + 3 hydrogen ([H][H]) ⇌ NC1CCCC(Br)O1 + 2 water (O): reduction of the nitro group with hydrogen; -4.909
O=[N+]([O-])C1CCCC(Br)O1 + chlorine (ClCl) ⇌ O=[N+]([O-])C1CCC(Cl)C(Br)O1 + hydrogen chloride (Cl): chlorination of a saturated carbon; -1.229
O=[N+]([O-])C1CCCC(C(F)(F)F)O1 + chlorine (ClCl) ⇌ O=[N+]([O-])C1CC(Cl)CC(C(F)(F)F)O1 + hydrogen chloride (Cl): chlorination of a saturated carbon; -1.232
O=[N+]([O-])C1CCCC(C(F)(F)F)O1 + 3 hydrogen ([H][H]) ⇌ NC1CCCC(C(F)(F)F)O1 + 2 water (O): reduction of the nitro group with hydrogen; -4.786
O=[N+]([O-])C1CCCC(C(F)(F)F)O1 + methane (C) ⇌ CC1CCCC([N+](=O)[O-])O1 + fluoroform (FC(F)F): exchange of groups with methane; 0.163
O=[N+]([O-])C1CCCC(C(F)(F)F)O1 + chlorine (ClCl) ⇌ O=[N+]([O-])C1CCCC(Cl)(C(F)(F)F)O1 + hydrogen chloride (Cl): chlorination of a saturated carbon; -1.132
O=[N+]([O-])C1CCCC(Cc2ccccc2)O1 + nitric acid (O[N+](=O)[O-]) ⇌ O=[N+]([O-])c1ccccc1CC1CCCC([N+](=O)[O-])O1 + water (O): nitration of the aromatic ring with nitric acid; -1.237
O=[N+]([O-])C1CCCC(Cc2ccccc2)O1 + methane (C) ⇌ CC1CCCC([N+](=O)[O-])O1 + toluene (Cc1ccccc1): exchange of groups with methane; 0.134
O=[N+]([O-])C1CCCC(Cc2ccccc2)O1 + nitric acid (O[N+](=O)[O-]) ⇌ O=[N+]([O-])c1cccc(CC2CCCC([N+](=O)[O-])O2)c1 + water (O): nitration of the aromatic ring with nitric acid; -1.325
O=[N+]([O-])C1CCCC(Cc2ccccc2)O1 + 3 hydrogen ([H][H]) ⇌ NC1CCCC(Cc2ccccc2)O1 + 2 water (O): reduction of the nitro group with hydrogen; -4.704
O=[N+]([O-])C1CCCC(Cc2ccccc2)O1 + chlorine (ClCl) ⇌ O=[N+]([O-])C1CCCC(Cc2cccc(Cl)c2)O1 + hydrogen chloride (Cl): chlorination of the aromatic ring; -1.267
O=[N+]([O-])C1CCCC(Cc2ccccc2)O1 + chlorine (ClCl) ⇌ O=[N+]([O-])C1CC(Cl)CC(Cc2ccccc2)O1 + hydrogen chloride (Cl): chlorination of a saturated carbon; -1.310
O=[N+]([O-])C1CCCC(Cc2ccccc2)O1 + chlorine (ClCl) ⇌ O=[N+]([O-])C1CCCC(Cc2ccccc2Cl)O1 + hydrogen chloride (Cl): chlorination of the aromatic ring; -1.215
O=[N+]([O-])C1CCCC(F)O1 + 3 hydrogen ([H][H]) ⇌ NC1CCCC(F)O1 + 2 water (O): reduction of the nitro group with hydrogen; -4.874
O=[N+]([O-])C1CCCC(F)O1 + chlorine (ClCl) ⇌ O=[N+]([O-])C1CC(Cl)CC(F)O1 + hydrogen chloride (Cl): chlorination of a saturated carbon; -1.259
O=[N+]([O-])C1CCCC(F)O1 + chlorine (ClCl) ⇌ O=[N+]([O-])C1OC(F)CCC1Cl + hydrogen chloride (Cl): chlorination of a saturated carbon; -1.204